## Isomers (computed, gas phase, 298.15 K)

### C11H13ClF5NO5 (±0.3 kcal/mol)

isomer                                                      enthalpy above the lowest of these (kcal/mol)
NC[C@@]1(C(F)(F)C(=O)OCC(=O)O)CC[C@H](Cl)[C@@H]1OC(F)(F)F   3.8
NC[C@@]1(C(F)(F)C(=O)OCC(=O)O)CC[C@H](Cl)[C@H]1OC(F)(F)F    1.6
NC[C@@]1(C(F)(F)C(=O)OCC(=O)O)CC[C@@H](Cl)[C@@H]1OC(F)(F)F  1.5
NC[C@@]1(C(F)(F)C(=O)OCC(=O)O)CC[C@@H](Cl)[C@H]1OC(F)(F)F   0.0

### C5H12N2Si (±0.18 kcal/mol)

isomer                enthalpy above the lowest of these (kcal/mol)
CN(C)/C=C\C=N/[SiH3]  8.2
CN(C)/C=C\C=N\[SiH3]  5.9
CN(C)/C=C/C=N\[SiH3]  2.3
CN(C)/C=C/C=N/[SiH3]  0.0

### C7H14N2O2 (±0.5 kcal/mol)

isomer                   enthalpy above the lowest of these (kcal/mol)
COC/C=N/C(=O)CN(C)C      40.9
C[C@@H]1CN(CCO)CN1C=O    11.5
CO[C@@H]1CCN(CN)C(=O)C1  4.5
CCN1CCO[C@@H](C(N)=O)C1  2.1
CN(C)C(=O)CCC(=O)CN      0.0

### C5H10BNO4 (±0.2 kcal/mol)

isomer               enthalpy above the lowest of these (kcal/mol)
CO/C(CC=O)=N\CB(O)O  3.1
CO/C(CC=O)=N/CB(O)O  0.0